**Conformers (calculated, gas phase, atoms numbered as in the SMILES, hydrogens last, machine-learned potential, ±0.004 eV)**

**CP(C)c1cccc(NCc2cccnc2)c1**

conformer: shape | relative energy (eV)
- 1: C1-P2-C4-C5 -118°; C7-C8-N9-C10 -167°; C8-N9-C10-C11 -77°; N9-C10-C11-C12 -26° | 0.000
- 2: C1-P2-C4-C5 -51°; C7-C8-N9-C10 19°; C8-N9-C10-C11 -82°; N9-C10-C11-C12 -24° | 0.017
- 3: C1-P2-C4-C5 50°; C7-C8-N9-C10 -18°; C8-N9-C10-C11 -176°; N9-C10-C11-C12 -60° | 0.034
- 4: C1-P2-C4-C5 -130°; C7-C8-N9-C10 -166°; C8-N9-C10-C11 178°; N9-C10-C11-C12 59° | 0.039
- 5: C1-P2-C4-C5 -60°; C7-C8-N9-C10 -165°; C8-N9-C10-C11 177°; N9-C10-C11-C12 63° | 0.040

**CP(C)c1cccc(NN)n1**

- 1: C1-P2-C4-C5 -131°; C7-C8-N9-N10 -166°; C8-N9-N10-H22 25° | 0.000
- 2: C1-P2-C4-C5 -178°; C7-C8-N9-N10 -166°; C8-N9-N10-H22 -88° | 0.036
- 3: C1-P2-C4-C5 129°; C7-C8-N9-N10 26°; C8-N9-N10-H22 -146° | 0.039

**CP(C)c1cccc(NS(=O)(=O)[C@H]2CC[C@H]3CCCC[C@H]3SC2)c1**

- 1: C1-P2-C4-C5 -168°; C7-C8-N9-S10 -136°; C8-N9-S10-O11 -46°; N9-S10-C13-C14 -58°; C15 on C16 axial; S22 on C21 equatorial | 0.000
- 2: C1-P2-C4-C5 177°; C7-C8-N9-S10 -138°; C8-N9-S10-O11 -176°; N9-S10-C13-C14 -60°; C15 on C16 axial; S22 on C21 equatorial | 0.004
- 3: C1-P2-C4-C5 -165°; C7-C8-N9-S10 -138°; C8-N9-S10-O11 -178°; N9-S10-C13-C14 -60°; C15 on C16 axial; S22 on C21 equatorial | 0.005
- 4: C1-P2-C4-C5 -98°; C7-C8-N9-S10 -137°; C8-N9-S10-O11 -176°; N9-S10-C13-C14 -60°; C15 on C16 axial; S22 on C21 equatorial | 0.007
- 5: C1-P2-C4-C5 -88°; C7-C8-N9-S10 -168°; C8-N9-S10-O11 -31°; N9-S10-C13-C14 -69°; C15 on C16 axial; S22 on C21 equatorial | 0.086